Computed bond strengths (isolated molecules, 298.15 K, ±0.02 eV):

CC#Cc1ccc(S(C)(=O)=O)cc1:

bond: radicals formed, bond dissociation enthalpy (eV)
C-C: [C]#CC + CS(=O)(=O)c1cc[c]cc1, 6.063
C-C: [CH3] (methyl radical) + [C]#Cc1ccc(S(C)(=O)=O)cc1, 5.436
C-H: CC#Cc1c[c]c(S(C)(=O)=O)cc1 + [H] (hydrogen atom), 4.964
C-H: CC#Cc1[c]cc(S(C)(=O)=O)cc1 + [H] (hydrogen atom), 4.956
C-H: [CH2]S(=O)(=O)c1ccc(C#CC)cc1 + [H] (hydrogen atom), 4.518
C-H: [CH2]C#Cc1ccc(S(C)(=O)=O)cc1 + [H] (hydrogen atom), 3.845
C-S: CC#Cc1cc[c]cc1 + C[S](=O)=O, 3.611
C-S: CC#Cc1ccc([S](=O)=O)cc1 + [CH3] (methyl radical), 3.109

CCC(N)CN:

C-H: [CH2]CC(N)CN + [H] (hydrogen atom), 4.368
N-H: CCC([NH])CN + [H] (hydrogen atom), 4.325
N-H: CCC(N)C[NH] + [H] (hydrogen atom), 4.312
C-H: C[CH]C(N)CN + [H] (hydrogen atom), 4.289
C-H: CCC(N)[CH]N + [H] (hydrogen atom), 3.938
C-H: CC[C](N)CN + [H] (hydrogen atom), 3.929
C-C: [CH3] (methyl radical) + [CH2]C(N)CN, 3.870
C-N: CC[CH]CN + [NH2] (amino radical), 3.779
C-N: [CH2]C(N)CC + [NH2] (amino radical), 3.759
C-C: [CH2]C (ethyl radical) + N[CH]CN, 3.500
C-C: CC[CH]N + [CH2]N, 3.321